**Bond dissociation enthalpy by substituent, calculated (isolated molecules, 298.15 K, ±0.5 kcal/mol)**

substituent: molecule; product; bond dissociation enthalpy (kcal/mol)
hydroxy: COCCC(=S)OCO; COCC[C]=S + [O]CO; 95.0
cyclopropyl: COCCC(=S)OCC1CC1; COCC[C]=S + [O]CC1CC1; 95.3
H: COCCC(=S)OC; COCC[C]=S + C[O]; 96.1
carboxy: COCCC(=S)OCC(=O)O; COCC[C]=S + [O]CC(=O)O; 98.2
chloromethyl: COCCC(=S)OCCCl; COCC[C]=S + [O]CCCl; 95.7
acetyl: COCCC(=S)OCC(C)=O; COCC[C]=S + CC(=O)C[O]; 94.8

acetoxy: CC(=O)Oc1ccc(C)s1; CC(=O)Oc1c[c]c(C)s1 + [H]; 115.0
benzyl: Cc1ccc(Cc2ccccc2)s1; Cc1[c]cc(Cc2ccccc2)s1 + [H]; 115.1
H: 2-methylthiophene, Cc1cccs1; Cc1[c]ccs1 + [H]; 115.3
trifluoromethyl: Cc1ccc(C(F)(F)F)s1; Cc1[c]cc(C(F)(F)F)s1 + [H]; 116.0
isopropyl: Cc1ccc(C(C)C)s1; Cc1[c]cc(C(C)C)s1 + [H]; 115.1
ethynyl: C#Cc1ccc(C)s1; C#Cc1c[c]c(C)s1 + [H]; 115.6
bromo: Cc1ccc(Br)s1; Cc1[c]cc(Br)s1 + [H]; 115.1
phenyl: Cc1ccc(-c2ccccc2)s1; Cc1[c]cc(-c2ccccc2)s1 + [H]; 115.2

hydroxy: CSCNS(=O)(=O)CO; CSCN[S](=O)=O + [CH2]O; 71.2
amino: CSCNS(=O)(=O)CN; CSCN[S](=O)=O + [CH2]N; 69.3
dimethylamino: CSCNS(=O)(=O)CN(C)C; CSCN[S](=O)=O + [CH2]N(C)C; 66.1
acetyl: CSCNS(=O)(=O)CC(C)=O; CSCN[S](=O)=O + [CH2]C(C)=O; 68.3
methoxy: COCS(=O)(=O)NCSC; [CH2]OC + CSCN[S](=O)=O; 69.5
hydroxymethyl: CSCNS(=O)(=O)CCO; CSCN[S](=O)=O + [CH2]CO; 75.9
vinyl: C=CCS(=O)(=O)NCSC; [CH2]C=C + CSCN[S](=O)=O; 61.0
ethynyl: C#CCS(=O)(=O)NCSC; C#C[CH2] + CSCN[S](=O)=O; 61.6